Isomers (calculated, isolated molecules, 298.15 K):

C10H11F2NO (±0.2 kcal/mol)

isomer	enthalpy above the lowest of these (kcal/mol)
C/N=C(\COc1ccccc1)C(F)F	0.0
C/N=C(/COc1ccccc1)C(F)F	2.5

C7H11F3O (±0.2 kcal/mol)

isomer	enthalpy above the lowest of these (kcal/mol)
CC[C@@H]1C[C@@H](C(F)(F)F)CO1	0.0
CC[C@@H]1C[C@H](C(F)(F)F)CO1	0.2

C9H11ClO (±0.2 kcal/mol)

isomer	enthalpy above the lowest of these (kcal/mol)
C#C/C=C\CO[C@@H](C=C)CCl	0.0
C#C/C=C/CO[C@@H](C=C)CCl	1.1

C10H12O3S2 (±0.7 kcal/mol)

isomer	enthalpy above the lowest of these (kcal/mol)
CS(=O)(=O)CSC(=O)Cc1ccccc1	0.0
COc1ccc(C(=S)CS(C)(=O)=O)cc1	22.5
C=C(CO/C=C/S(C)(=O)=O)c1cccs1	43.9
C=C[C@@H](S/C=C/c1ccco1)S(C)(=O)=O	46.8